Conformers, computed (gas phase, atoms numbered as in the SMILES, hydrogens last, ±0.004 eV)

**OB(O)N1C[C@@H](O)C[C@H]1OC(F)(F)F**

conformer  shape                                                                                                                         ΔE (eV)
1          H15-O1-B2-O3 178°; O1-B2-O3-H16 -1°; O1-B2-N4-C5 -2°; C5-C6-O7-H20 69°; C8-C9-O10-C11 -100°; hydrogen bond O7-H···O10 2.13 Å  0.000
2          H15-O1-B2-O3 3°; O1-B2-O3-H16 -170°; O1-B2-N4-C5 5°; C5-C6-O7-H20 164°; C8-C9-O10-C11 -106°                                   0.050
3          H15-O1-B2-O3 -2°; O1-B2-O3-H16 177°; O1-B2-N4-C5 175°; C5-C6-O7-H20 156°; C8-C9-O10-C11 -98°                                  0.121
4          H15-O1-B2-O3 -3°; O1-B2-O3-H16 -2°; O1-B2-N4-C5 -179°; C5-C6-O7-H20 -173°; C8-C9-O10-C11 -98°                                 0.219

**OB(O)N1C[C@@H]2CSCC[C@@H]2CN(CC2CCCCC2)C1**

conformer  shape                                                                                                                                                             ΔE (eV)
1          H22-O1-B2-O3 177°; O1-B2-O3-H23 -2°; O1-B2-N4-C5 180°; C12-N13-C14-C15 -96°; N13-C14-C15-C16 -54°; C5 on C6 axial; C12 on C11 equatorial; C14 on C15 equatorial   0.000
2          H22-O1-B2-O3 180°; O1-B2-O3-H23 0°; O1-B2-N4-C5 4°; C12-N13-C14-C15 -77°; N13-C14-C15-C16 -65°                                                                    0.004
3          H22-O1-B2-O3 -3°; O1-B2-O3-H23 -5°; O1-B2-N4-C5 -180°; C12-N13-C14-C15 -167°; N13-C14-C15-C16 133°; C5 on C6 axial; C12 on C11 equatorial; C14 on C15 equatorial  0.052
4          H22-O1-B2-O3 -5°; O1-B2-O3-H23 -3°; O1-B2-N4-C5 1°; C12-N13-C14-C15 83°; N13-C14-C15-C16 -51°; C5 on C6 axial; C12 on C11 equatorial; C14 on C15 equatorial       0.083

**OB(O)N1CC[C@@H](Br)SC1**

conformer  shape                                                                                       ΔE (eV)
1          H11-O1-B2-O3 2°; O1-B2-O3-H12 -171°; O1-B2-N4-C5 12°; B2 on N4 axial; Br8 on C7 equatorial  0.000
2          H11-O1-B2-O3 178°; O1-B2-O3-H12 -1°; O1-B2-N4-C5 5°; B2 on N4 axial; Br8 on C7 equatorial   0.001
3          H11-O1-B2-O3 -1°; O1-B2-O3-H12 -1°; O1-B2-N4-C5 6°; B2 on N4 axial; Br8 on C7 equatorial    0.015

**OB(O)N1CC[C@@H](N[C@@H]2CC[C@H]3CCCCC[C@H]3N2)C1**

conformer  shape                                                                                                                                                     ΔE (eV)
1          H21-O1-B2-O3 2°; O1-B2-O3-H22 1°; O1-B2-N4-C5 1°; C6-C7-N8-C9 -105°; C7-N8-C9-C10 63°; N8 on C9 equatorial; C13 on C12 equatorial; C17 on C18 axial       0.000
2          H21-O1-B2-O3 0°; O1-B2-O3-H22 1°; O1-B2-N4-C5 -177°; C6-C7-N8-C9 64°; C7-N8-C9-C10 -141°; N8 on C9 equatorial; C13 on C12 equatorial; C17 on C18 axial    0.028
3          H21-O1-B2-O3 1°; O1-B2-O3-H22 0°; O1-B2-N4-C5 178°; C6-C7-N8-C9 -163°; C7-N8-C9-C10 -84°                                                                  0.035
4          H21-O1-B2-O3 -1°; O1-B2-O3-H22 -2°; O1-B2-N4-C5 176°; C6-C7-N8-C9 -157°; C7-N8-C9-C10 -71°; N8 on C9 equatorial; C13 on C12 equatorial; C17 on C18 axial  0.062

**OB(O)N1CC[C@@H](N[C@H]2CC[C@@H]3CCCCC[C@H]3N2)C1**

conformer  shape                                                                                                                                                              ΔE (eV)
1          H21-O1-B2-O3 -179°; O1-B2-O3-H22 1°; O1-B2-N4-C5 -180°; C6-C7-N8-C9 -168°; C7-N8-C9-C10 156°; N8 on C9 equatorial; C13 on C12 equatorial; C17 on C18 equatorial    0.000
2          H21-O1-B2-O3 1°; O1-B2-O3-H22 1°; O1-B2-N4-C5 -1°; C6-C7-N8-C9 -67°; C7-N8-C9-C10 175°; N8 on C9 equatorial; C13 on C12 equatorial; C17 on C18 equatorial          0.063
3          H21-O1-B2-O3 0°; O1-B2-O3-H22 -1°; O1-B2-N4-C5 0°; C6-C7-N8-C9 -70°; C7-N8-C9-C10 174°; N8 on C9 equatorial; C13 on C12 equatorial; C17 on C18 equatorial          0.066
4          H21-O1-B2-O3 1°; O1-B2-O3-H22 1°; O1-B2-N4-C5 179°; C6-C7-N8-C9 173°; C7-N8-C9-C10 63°; N8 on C9 equatorial; C13 on C12 equatorial; C17 on C18 equatorial          0.118
5          H21-O1-B2-O3 -178°; O1-B2-O3-H22 -179°; O1-B2-N4-C5 -180°; C6-C7-N8-C9 -68°; C7-N8-C9-C10 175°; N8 on C9 equatorial; C13 on C12 equatorial; C17 on C18 equatorial  0.217

**OB(O)N1CC[C@@]23NCN[C@@]2(Nc2cccc(F)c2)CCO[C@@H]13**

conformer  shape                                                                                                                                                                                                 ΔE (eV)
1          H24-O1-B2-O3 -166°; O1-B2-O3-H25 3°; O1-B2-N4-C5 -173°; N10-C11-N12-C13 72°; C11-N12-C13-C14 148°; hydrogen bond O1-H···O22 2.12 Å; hydrogen bond N12-H···O22 2.12 Å                                  0.000
2          H24-O1-B2-O3 4°; O1-B2-O3-H25 -166°; O1-B2-N4-C5 6°; N10-C11-N12-C13 73°; C11-N12-C13-C14 -35°; hydrogen bond O3-H···O22 2.12 Å; hydrogen bond N12-H···O22 2.13 Å                                     0.019
3          H24-O1-B2-O3 4°; O1-B2-O3-H25 -166°; O1-B2-N4-C5 8°; N10-C11-N12-C13 74°; C11-N12-C13-C14 167°; hydrogen bond O3-H···O22 2.10 Å                                                                       0.209
4          H24-O1-B2-O3 -1°; O1-B2-O3-H25 179°; O1-B2-N4-C5 175°; N10-C11-N12-C13 76°; C11-N12-C13-C14 164°; C6 on C7 axial; N8 on C7 equatorial; N10 on C11 equatorial; N12 on C11 axial; N4 on C23 equatorial  0.219
5          H24-O1-B2-O3 1°; O1-B2-O3-H25 -2°; O1-B2-N4-C5 -7°; N10-C11-N12-C13 58°; C11-N12-C13-C14 7°                                                                                                           0.455